Proton affinities of CC(=O)c1cc(N(C)C)ccc1C1CC1 (computed, isolated molecules, 298.15 K, ±0.6 kcal/mol):

| ion formed | atom | proton affinity (kcal/mol) |
| --- | --- | --- |
| CC(=O)c1cc([NH+](C)C)ccc1C1CC1 | N | 225.5 |
| CC(=[OH+])c1cc(N(C)C)ccc1C1CC1 | O | 221.1 |